Enthalpies of isomers (calculated, gas phase, 298.15 K):

C7H13NOSi (±1.9 kJ/mol):

{"isomer": "C#CC[C@H](N=O)[Si](C)(C)C", "relative_enthalpy_kj_per_mol": 361}
{"isomer": "C=C/C=C(\\C(=O)[SiH3])N(C)C", "relative_enthalpy_kj_per_mol": 291}
{"isomer": "O=C1N[C@H]([SiH3])[C@H]1C1CCC1", "relative_enthalpy_kj_per_mol": 221}
{"isomer": "CN(C)C[SiH2]c1ccco1", "relative_enthalpy_kj_per_mol": 210}
{"isomer": "NC[C@H](C[SiH3])c1ccco1", "relative_enthalpy_kj_per_mol": 173}
{"isomer": "N#CCCO[SiH2]C1CCC1", "relative_enthalpy_kj_per_mol": 107}
{"isomer": "C[Si](C)(C)c1ccc(N)o1", "relative_enthalpy_kj_per_mol": 24}
{"isomer": "C[Si](C)(C)c1ccc(O)[nH]1", "relative_enthalpy_kj_per_mol": 0}

C4H5BrN2O2 (±0.8 kJ/mol):

{"isomer": "N[C@H]1C(=O)NC(=O)[C@H]1Br", "relative_enthalpy_kj_per_mol": 1}
{"isomer": "N[C@H]1C(=O)NC(=O)[C@@H]1Br", "relative_enthalpy_kj_per_mol": 0}

C9H17NO (±0.9 kJ/mol):

{"isomer": "C=C[C@H](CCO)C[C@@H](N)C=C", "relative_enthalpy_kj_per_mol": 8}
{"isomer": "C=C[C@H](CCO)C[C@H](N)C=C", "relative_enthalpy_kj_per_mol": 0}

C10H15NO2 (±1 kJ/mol):

{"isomer": "C=C[C@H](C=O)C[C@H](C=C)NC(C)=O", "relative_enthalpy_kj_per_mol": 0}
{"isomer": "C=C[C@H](C=O)C[C@@H](C=C)NC(C)=O", "relative_enthalpy_kj_per_mol": 0}

C5H11O3PS (±1.9 kJ/mol):

{"isomer": "CP(C)[C@H]1O[C@@H]1S(C)(=O)=O", "relative_enthalpy_kj_per_mol": 320}
{"isomer": "CC(=O)CC[P@H]S(C)(=O)=O", "relative_enthalpy_kj_per_mol": 208}
{"isomer": "CP(C)C(=O)CS(C)(=O)=O", "relative_enthalpy_kj_per_mol": 205}
{"isomer": "CP(C)COC(=O)OCS", "relative_enthalpy_kj_per_mol": 151}
{"isomer": "COP(=O)(/C=C/CS)OC", "relative_enthalpy_kj_per_mol": 0}

C11H12N2O2 (±3 kJ/mol):

{"isomer": "COC(=O)C[C@](N)(C#N)c1ccccc1", "relative_enthalpy_kj_per_mol": 47}
{"isomer": "CC(=O)O[C@](N)(C#N)Cc1ccccc1", "relative_enthalpy_kj_per_mol": 24}
{"isomer": "CC(=O)NC[C@](O)(C#N)c1ccccc1", "relative_enthalpy_kj_per_mol": 18}
{"isomer": "N#C[C@](O)(CCc1ccccc1)C(N)=O", "relative_enthalpy_kj_per_mol": 13}
{"isomer": "N#C[C@](N)(CCC(=O)O)c1ccccc1", "relative_enthalpy_kj_per_mol": 0}

C9H12FNO4 (±1 kJ/mol):

{"isomer": "O=C([N+](=O)[O-])[C@]12CCC[C@@H]1[C@](O)(F)CC2", "relative_enthalpy_kj_per_mol": 58}
{"isomer": "O=C([N+](=O)[O-])[C@]12CCC[C@@H]1[C@@](O)(F)CC2", "relative_enthalpy_kj_per_mol": 55}
{"isomer": "O=C([N+](=O)[O-])[C@]12CCC[C@H]1[C@](O)(F)CC2", "relative_enthalpy_kj_per_mol": 4}
{"isomer": "O=C([N+](=O)[O-])[C@]12CCC[C@H]1[C@@](O)(F)CC2", "relative_enthalpy_kj_per_mol": 0}

C16H18FN3OS (±1.3 kJ/mol):

{"isomer": "C[C@H]1CCC[C@H]1/C(NO)=C(/S)c1cccc2c(F)cnnc12", "relative_enthalpy_kj_per_mol": 16}
{"isomer": "C[C@H]1CCC[C@H]1/C(NO)=C(\\S)c1cccc2c(F)cnnc12", "relative_enthalpy_kj_per_mol": 16}
{"isomer": "C[C@H]1CCC[C@@H]1/C(NO)=C(\\S)c1cccc2c(F)cnnc12", "relative_enthalpy_kj_per_mol": 10}
{"isomer": "C[C@H]1CCC[C@@H]1/C(NO)=C(/S)c1cccc2c(F)cnnc12", "relative_enthalpy_kj_per_mol": 0}